Acidities, calculated (isolated molecules, 298.15 K, ±0.02 eV)

**Oc1ccc2ccc(F)cc2n1**

ion formed: atom | deprotonation enthalpy (eV)
[O-]c1ccc2ccc(F)cc2n1: O | 14.711

**NC1CC(=O)N(Br)C1**

NC1[CH-]C(=O)N(Br)C1: C | 15.517
[NH-]C1CC(=O)N(Br)C1: N | 16.125

**CS(=O)(=O)c1ccc2c(S(C)(=O)=O)c[nH]c2c1**

CS(=O)(=O)c1ccc2c(S(C)(=O)=O)c[n-]c2c1: N | 13.903
[CH2-]S(=O)(=O)c1ccc2c(S(C)(=O)=O)c[nH]c2c1: C | 15.557
[CH2-]S(=O)(=O)c1c[nH]c2cc(S(C)(=O)=O)ccc12: C | 15.577

**CC(=O)Oc1ccc(C(C)(C)C)[nH]1**

CC(=O)Oc1ccc(C(C)(C)C)[n-]1: N | 14.900
[CH2-]C(=O)Oc1ccc(C(C)(C)C)[nH]1: C | 15.504

**NCc1cc2ccc(C(N)=O)cc2o1**

[NH-]C(=O)c1ccc2cc(CN)oc2c1: N | 15.280
[NH-]Cc1cc2ccc(C(N)=O)cc2o1: N | 16.616

**O=C(O)CCC(=O)C1CO1**

O=C([O-])CCC(=O)C1CO1: O | 14.653
O=C(O)C[CH-]C(=O)C1CO1: C | 14.680
O=C(O)[CH-]CC(=O)C1CO1: C | 15.485